Calculated positions (Å) and forces (eV/Å, ±0.009), one bond to hydrogen stretched or pressed. Atoms in the order of the SMILES, hydrogens last

molecule,bond,relaxed length (Å),length (Å),"force on H, away from its neighbour (eV/Å)",energy above the relaxed shape (eV)
CC(C)(C)c1ccc(-c2ccccc2)s1,C1–H16,1.09,1.00,3.69,0.15
N#CCC[C@@H](CCO)C(=O)O,C4–H14,1.08,1.30,-3.98,0.53

CC(C)(C)c1ccc(-c2ccccc2)s1

C1: at (-2.15, 2.70, 1.86); force (-1.07, -2.46, 2.19)
C2: at (-2.23, 1.34, 1.16); force (-0.04, -0.08, 0.09)
C3: at (-2.74, 0.30, 2.15); force (-0.01, 0.01, -0.01)
C4: at (-3.20, 1.45, -0.02); force (0.00, 0.03, -0.01)
C5: at (-0.86, 0.95, 0.65); force (-0.01, -0.02, -0.02)
C6: at (0.30, 1.67, 0.62); force (0.01, 0.01, 0.00)
C7: at (1.39, 0.98, 0.03); force (-0.03, -0.04, 0.00)
C8: at (1.06, -0.29, -0.38); force (0.00, 0.05, 0.01)
C9: at (1.91, -1.28, -1.03); force (0.02, -0.03, -0.02)
C10: at (1.68, -2.65, -0.88); force (-0.01, 0.02, -0.01)
C11: at (2.50, -3.59, -1.51); force (0.03, 0.01, -0.01)
C12: at (3.57, -3.17, -2.28); force (-0.01, -0.02, 0.00)
C13: at (3.82, -1.81, -2.43); force (-0.02, 0.00, 0.03)
C14: at (3.00, -0.87, -1.82); force (-0.01, -0.01, 0.00)
S15: at (-0.60, -0.61, -0.05); force (0.00, 0.01, 0.00)
H16: at (-1.84, 3.42, 1.24); force (1.15, 2.63, -2.32)
H17: at (-3.14, 2.97, 2.23); force (0.00, -0.05, 0.05)
H18: at (-1.47, 2.66, 2.71); force (-0.04, -0.05, 0.03)
H19: at (-3.73, 0.59, 2.52); force (0.01, 0.00, -0.01)
H20: at (-2.84, -0.68, 1.68); force (-0.01, -0.02, 0.00)
H21: at (-2.07, 0.20, 3.00); force (0.01, 0.00, 0.00)
H22: at (-3.30, 0.49, -0.53); force (0.01, 0.00, 0.00)
H23: at (-2.85, 2.18, -0.74); force (-0.01, -0.01, 0.01)
H24: at (-4.19, 1.75, 0.33); force (0.01, -0.01, 0.00)
H25: at (0.38, 2.68, 1.01); force (0.00, 0.01, 0.00)
H26: at (2.39, 1.38, -0.05); force (0.01, 0.01, 0.00)
H27: at (0.85, -2.99, -0.27); force (-0.01, 0.00, 0.00)
H28: at (2.30, -4.64, -1.38); force (-0.01, 0.00, 0.00)
H29: at (4.21, -3.89, -2.76); force (0.00, 0.01, 0.00)
H30: at (4.65, -1.47, -3.03); force (0.01, 0.01, -0.01)
H31: at (3.18, 0.18, -1.96); force (0.00, 0.01, 0.00)

N#CCC[C@@H](CCO)C(=O)O

N1: at (-2.23, -1.20, 2.72); force (0.00, -0.01, 0.00)
C2: at (-2.07, -0.39, 1.91); force (0.00, 0.02, 0.00)
C3: at (-1.81, 0.61, 0.88); force (0.06, 0.09, 0.17)
C4: at (-0.32, 0.94, 0.76); force (1.01, 1.52, 2.86)
C5: at (0.55, -0.31, 0.53); force (0.04, 0.10, 0.19)
C6: at (0.18, -1.16, -0.68); force (-0.05, 0.04, -0.03)
C7: at (0.18, -0.46, -2.02); force (0.00, -0.02, -0.01)
O8: at (-1.00, 0.35, -2.12); force (0.00, 0.01, -0.02)
C9: at (2.01, 0.07, 0.49); force (0.00, 0.07, 0.09)
O10: at (2.81, -0.26, -0.35); force (0.03, -0.03, -0.05)
O11: at (2.37, 0.83, 1.55); force (0.07, -0.02, -0.02)
H12: at (-2.20, 0.24, -0.07); force (0.03, -0.01, -0.03)
H13: at (-2.37, 1.51, 1.13); force (0.00, -0.02, -0.01)
H14: at (0.08, 1.54, 1.84); force (-1.25, -1.82, -3.31)
H15: at (-0.20, 1.63, -0.08); force (0.05, 0.11, 0.14)
H16: at (0.44, -0.93, 1.42); force (0.00, -0.01, 0.00)
H17: at (-0.80, -1.61, -0.52); force (-0.01, -0.01, 0.00)
H18: at (0.90, -1.98, -0.74); force (0.01, 0.00, 0.01)
H19: at (0.17, -1.21, -2.81); force (0.00, 0.01, 0.00)
H20: at (1.08, 0.15, -2.14); force (0.01, 0.00, 0.00)
H21: at (-1.02, 0.75, -2.99); force (0.00, -0.01, 0.03)
H22: at (3.31, 0.99, 1.46); force (-0.01, -0.02, -0.01)